## Tautomers, computed (isolated molecules, 298.15 K, ±0.2 to 0.7 kcal/mol)

| tautomer A | tautomer B | ΔH (A to B) (kcal/mol) | ΔG (A to B) (kcal/mol) |
| --- | --- | --- | --- |
| ON=C(O)C[SiH3] | O=NC(O)C[SiH3] | 23.8 | 23.8 |
| ON=C(O)C[SiH3] | ONC(O)=C[SiH3] | 17.3 | 17.6 |
| ON=C(O)C[SiH3] | O=C(C[SiH3])NO | -2.0 | -1.9 |
| ON=C([SiH3])Cc1ccc(C(F)(F)F)cc1 | O=NC([SiH3])Cc1ccc(C(F)(F)F)cc1 | 16.3 | 16.1 |
| ON=CCBr | O=NCCBr | 15.3 | 15.2 |
| ON=CCC(F)(F)F | O=NCCC(F)(F)F | 14.7 | 14.6 |
| ON=CCC(F)F | O=NCCC(F)F | 14.9 | 15.0 |
| ON=CCC1CC1 | O=NCCC1CC1 | 15.4 | 15.1 |